Electron affinities of radicals (calculated, isolated molecules, 298.15 K, ±0.02 eV)

{"radical": "[O]c1ccccc1S", "anion": "[O-]c1ccccc1S", "electron_affinity_ev": 2.481}
{"radical": "Oc1ccccc1[S]", "anion": "Oc1ccccc1[S-]", "electron_affinity_ev": 2.612}